## Calculated reaction enthalpies from bond strengths (isolated molecules, 298.15 K, bond dissociation enthalpies in kJ/mol, from a machine-learned potential, ±2 kJ/mol)

C=CC(OC#N)C(N)=O + N (ammonia) -> NC(N)=O (urea) + C=CCOC#N; broken C-C in C=CC(OC#N)C(N)=O 299, N-H in N (ammonia) 449; formed C-N in NC(N)=O (urea) 406, C-H in C=CCOC#N 359; ΔH 748 - 765 = -17 kJ/mol

CC(CC(C)(C)C)C(=O)O + ClCl (chlorine) -> CC(C)(C)CC(Cl)C(=O)O + CCl (chloromethane); broken C-C in CC(CC(C)(C)C)C(=O)O 340, Cl-Cl in ClCl (chlorine) 242; formed C-Cl in CC(C)(C)CC(Cl)C(=O)O 305, C-Cl in CCl (chloromethane) 350; ΔH 582 - 655 = -73 kJ/mol

Cc1cc(C)on1 + OO (hydrogen peroxide) -> Cc1cc(CO)no1 + O (water); broken C-H in Cc1cc(C)on1 390, O-O in OO (hydrogen peroxide) 210; formed C-O in Cc1cc(CO)no1 351, H-O in O (water) 496; ΔH 600 - 847 = -247 kJ/mol

CC1C(=O)NC(=O)C1c1ccncc1 + CCl (chloromethane) -> Cc1ccncc1 + CC1C(=O)NC(=O)C1Cl; broken C-C in CC1C(=O)NC(=O)C1c1ccncc1 402, C-Cl in CCl (chloromethane) 350; formed C-C in Cc1ccncc1 432, C-Cl in CC1C(=O)NC(=O)C1Cl 314; ΔH 752 - 746 = 6 kJ/mol